Calculated reaction enthalpies from bond strengths (gas phase, 298.15 K, bond dissociation enthalpies in kJ/mol, machine-learned potential, ±2 kJ/mol)

COc1cnc(CO)nc1 + CCl (chloromethane) → CO (methanol) + COc1cnc(CCl)nc1; broken O-C in COc1cnc(CO)nc1 356.1, C-Cl in CCl (chloromethane) 349.7; formed O-C in CO (methanol) 384.1, C-Cl in COc1cnc(CCl)nc1 302.1; ΔH 705.8 - 686.2 = 19.6 kJ/mol